Conformers, calculated (gas phase, atoms numbered as in the SMILES, hydrogens last, from a machine-learned potential, ±0.1 kcal/mol)

C#C[C@H](N)[C@H]1S[C@@H](C(=O)OC)OC1(Cl)Cl

conformer: shape | relative energy (kcal/mol)
1: C2-C3-N4-H18 53°; C2-C3-C5-S6 62°; S6-C7-C8-O9 90°; C7-C8-O10-C11 175° | 0.00
2: C2-C3-N4-H18 46°; C2-C3-C5-S6 65°; S6-C7-C8-O9 -51°; C7-C8-O10-C11 179° | 0.58
3: C2-C3-N4-H18 64°; C2-C3-C5-S6 179°; S6-C7-C8-O9 119°; C7-C8-O10-C11 179° | 1.23
4: C2-C3-N4-H18 -51°; C2-C3-C5-S6 180°; S6-C7-C8-O9 -43°; C7-C8-O10-C11 179° | 1.48
5: C2-C3-N4-H18 -172°; C2-C3-C5-S6 158°; S6-C7-C8-O9 -95°; C7-C8-O10-C11 -176° | 1.58

C#C[C@H](N)[C@H]1SC[C@H](C)[C@@H]1NC(=O)Nc1ccc(F)nc1

1: C2-C3-N4-H24 157°; C2-C3-C5-S6 -73°; C8-C10-N11-C12 159°; C10-N11-C12-O13 -179°; N11-C12-N14-C15 -177°; hydrogen bond N14-H···N4 2.14 Å | 0.00
2: C2-C3-N4-H24 158°; C2-C3-C5-S6 -75°; C8-C10-N11-C12 73°; C10-N11-C12-O13 -13°; N11-C12-N14-C15 173°; hydrogen bond N11-H···N4 2.12 Å | 1.04
3: C2-C3-N4-H24 -58°; C2-C3-C5-S6 180°; C8-C10-N11-C12 94°; C10-N11-C12-O13 4°; N11-C12-N14-C15 -177° | 1.54
4: C2-C3-N4-H24 -56°; C2-C3-C5-S6 69°; C8-C10-N11-C12 73°; C10-N11-C12-O13 9°; N11-C12-N14-C15 179° | 1.65
5: C2-C3-N4-H24 167°; C2-C3-C5-S6 63°; C8-C10-N11-C12 145°; C10-N11-C12-O13 -9°; N11-C12-N14-C15 177° | 1.90

C#C[C@H](N)[C@H]1SC[C@@H](C)[C@H]1NC(=O)Nc1ccc(F)nc1

1: C2-C3-N4-H24 55°; C2-C3-C5-S6 74°; C8-C10-N11-C12 -101°; C10-N11-C12-O13 11°; N11-C12-N14-C15 -173°; hydrogen bond N11-H···N4 1.94 Å | 0.00
2: C2-C3-N4-H24 62°; C2-C3-C5-S6 -54°; C8-C10-N11-C12 -144°; C10-N11-C12-O13 9°; N11-C12-N14-C15 165°; hydrogen bond N4-H···O13 2.17 Å | 0.18
3: C2-C3-N4-H24 62°; C2-C3-C5-S6 -55°; C8-C10-N11-C12 -144°; C10-N11-C12-O13 7°; N11-C12-N14-C15 176°; hydrogen bond N4-H···O13 2.16 Å | 1.59
4: C2-C3-N4-H24 50°; C2-C3-C5-S6 62°; C8-C10-N11-C12 -73°; C10-N11-C12-O13 -11°; N11-C12-N14-C15 175°; hydrogen bond N11-H···N4 2.11 Å | 2.10
5: C2-C3-N4-H24 175°; C2-C3-C5-S6 -56°; C8-C10-N11-C12 -144°; C10-N11-C12-O13 8°; N11-C12-N14-C15 172°; hydrogen bond N4-H···O13 2.18 Å | 2.35

C#C[C@H](N)Nc1cocc1F

1: C2-C3-N4-H14 60°; C2-C3-N5-C6 -162°; C3-N5-C6-C7 -31° | 0.00
2: C2-C3-N4-H14 167°; C2-C3-N5-C6 -64°; C3-N5-C6-C7 -11° | 0.56
3: C2-C3-N4-H14 69°; C2-C3-N5-C6 -71°; C3-N5-C6-C7 20° | 0.70
4: C2-C3-N4-H14 -52°; C2-C3-N5-C6 -65°; C3-N5-C6-C7 -11° | 0.91
5: C2-C3-N4-H14 -54°; C2-C3-N5-C6 -175°; C3-N5-C6-C7 20° | 0.98